Enthalpies of isomers (computed, gas phase, 298.15 K)

C10H11F3NO2P (±1.1 kJ/mol):

isomer	relative enthalpy (kJ/mol)
CP(C)c1cc(OC(F)(F)F)ccc1/C=N/O	0
CP(C)c1cc(OC(F)(F)F)ccc1/C=N\O	7

C14H15F3N2O (±4 kJ/mol):

isomer	relative enthalpy (kJ/mol)
COc1ccc2nnc(C(C)(C)C)cc2c1C(F)(F)F	0
C#CN1CN[C@@H](CCc2ccccc2OC(F)(F)F)C1	125

C12H13FO (±1 kJ/mol):

isomer	relative enthalpy (kJ/mol)
C=CO[C@@H](/C=C/c1ccccc1)CF	0
C=CO[C@@H](/C=C\c1ccccc1)CF	5